Computed enthalpies of homolysis (isolated molecules, 298.15 K, ±0.02 eV)

NCOC(=O)CC(F)(F)F:

| bond | radicals formed | enthalpy of homolysis (eV) |
| --- | --- | --- |
| C-O | [CH2]N + [O]C(=O)CC(F)(F)F | 3.921 |
| C-C | NCO[C]=O + [CH2]C(F)(F)F | 3.999 |
| C-N | [NH2] (amino radical) + [CH2]OC(=O)CC(F)(F)F | 4.000 |
| C-C | [CH2]C(=O)OCN + F[C](F)F | 4.102 |
| C-H | N[CH]OC(=O)CC(F)(F)F + [H] (hydrogen atom) | 4.267 |
| C-H | NCOC(=O)[CH]C(F)(F)F + [H] (hydrogen atom) | 4.320 |
| C-O | NC[O] + O=[C]CC(F)(F)F | 4.361 |
| N-H | [NH]COC(=O)CC(F)(F)F + [H] (hydrogen atom) | 4.543 |
| C-F | NCOC(=O)C[C](F)F + [F] (fluorine atom) | 5.514 |

NCOC(=O)CC(N)=O:

| bond | radicals formed | enthalpy of homolysis (eV) |
| --- | --- | --- |
| C-C | [CH2]C(=O)OCN + N[C]=O | 3.661 |
| C-C | NCO[C]=O + [CH2]C(N)=O | 3.887 |
| C-O | [CH2]N + NC(=O)CC([O])=O | 3.893 |
| C-N | [NH2] (amino radical) + [CH2]OC(=O)CC(N)=O | 3.959 |
| C-H | NCOC(=O)[CH]C(N)=O + [H] (hydrogen atom) | 4.029 |
| C-H | N[CH]OC(=O)CC(N)=O + [H] (hydrogen atom) | 4.208 |
| C-O | NC[O] + NC(=O)C[C]=O | 4.370 |
| C-N | NCOC(=O)C[C]=O + [NH2] (amino radical) | 4.416 |
| N-H | [NH]COC(=O)CC(N)=O + [H] (hydrogen atom) | 4.529 |
| N-H | [NH]C(=O)CC(=O)OCN + [H] (hydrogen atom) | 5.004 |

NCOC(=O)CC=O:

| bond | radicals formed | enthalpy of homolysis (eV) |
| --- | --- | --- |
| C-C | [CH2]C(=O)OCN + [CH]=O (formyl radical) | 3.377 |
| C-C | NCO[C]=O + [CH2]C=O | 3.606 |
| C-O | [CH2]N + [O]C(=O)CC=O | 3.857 |
| C-H | NCOC(=O)C[C]=O + [H] (hydrogen atom) | 3.889 |
| C-N | [NH2] (amino radical) + [CH2]OC(=O)CC=O | 3.947 |
| C-H | NCOC(=O)[CH]C=O + [H] (hydrogen atom) | 4.062 |
| C-H | N[CH]OC(=O)CC=O + [H] (hydrogen atom) | 4.213 |
| C-O | NC[O] + O=[C]CC=O | 4.320 |
| N-H | [NH]COC(=O)CC=O + [H] (hydrogen atom) | 4.490 |

NCOC(=O)CCO:

| bond | radicals formed | enthalpy of homolysis (eV) |
| --- | --- | --- |
| C-C | [CH2]C(=O)OCN + [CH2]O | 3.707 |
| C-O | [CH2]N + [O]C(=O)CCO | 3.861 |
| C-N | [NH2] (amino radical) + [CH2]OC(=O)CCO | 3.939 |
| C-C | NCO[C]=O + [CH2]CO | 4.109 |
| C-H | NCOC(=O)C[CH]O + [H] (hydrogen atom) | 4.110 |
| C-O | [CH2]CC(=O)OCN + [OH] (hydroxyl radical) | 4.122 |
| C-H | NCOC(=O)[CH]CO + [H] (hydrogen atom) | 4.176 |
| C-H | N[CH]OC(=O)CCO + [H] (hydrogen atom) | 4.210 |
| C-O | NC[O] + O=[C]CCO | 4.360 |
| N-H | [NH]COC(=O)CCO + [H] (hydrogen atom) | 4.493 |
| O-H | NCOC(=O)CC[O] + [H] (hydrogen atom) | 4.678 |

NCOC(=O)CCc1ccccc1:

| bond | radicals formed | enthalpy of homolysis (eV) |
| --- | --- | --- |
| C-C | [CH2]C(=O)OCN + [CH2]c1ccccc1 (benzyl radical) | 3.308 |
| C-O | [CH2]N + [O]C(=O)CCc1ccccc1 | 3.873 |
| C-H | NCOC(=O)C[CH]c1ccccc1 + [H] (hydrogen atom) | 3.881 |
| C-N | [NH2] (amino radical) + [CH2]OC(=O)CCc1ccccc1 | 4.011 |
| C-H | NCOC(=O)[CH]Cc1ccccc1 + [H] (hydrogen atom) | 4.104 |
| C-C | NCO[C]=O + [CH2]Cc1ccccc1 | 4.117 |
| C-H | N[CH]OC(=O)CCc1ccccc1 + [H] (hydrogen atom) | 4.288 |
| C-O | NC[O] + O=[C]CCc1ccccc1 | 4.390 |
| C-C | [CH2]CC(=O)OCN + [c]1ccccc1 (phenyl radical) | 4.489 |
| N-H | [NH]COC(=O)CCc1ccccc1 + [H] (hydrogen atom) | 4.521 |
| C-H | NCOC(=O)CCc1[c]cccc1 + [H] (hydrogen atom) | 4.876 |
| C-H | NCOC(=O)CCc1c[c]ccc1 + [H] (hydrogen atom) | 4.882 |
| C-H | NCOC(=O)CCc1cc[c]cc1 + [H] (hydrogen atom) | 4.897 |

NCOC(=O)CF:

| bond | radicals formed | enthalpy of homolysis (eV) |
| --- | --- | --- |
| C-O | [CH2]N + [O]C(=O)CF | 3.870 |
| C-C | NCO[C]=O + [CH2]F | 3.884 |
| C-N | [NH2] (amino radical) + [CH2]OC(=O)CF | 3.951 |
| C-H | NCOC(=O)[CH]F + [H] (hydrogen atom) | 4.050 |
| C-H | N[CH]OC(=O)CF + [H] (hydrogen atom) | 4.216 |
| C-O | NC[O] + O=[C]CF | 4.288 |
| N-H | [NH]COC(=O)CF + [H] (hydrogen atom) | 4.516 |
| C-F | [CH2]C(=O)OCN + [F] (fluorine atom) | 4.530 |

NCOC(=O)CS:

| bond | radicals formed | enthalpy of homolysis (eV) |
| --- | --- | --- |
| C-S | [CH2]C(=O)OCN + [SH] (sulfanyl radical) | 3.004 |
| C-H | NCOC(=O)[CH]S + [H] (hydrogen atom) | 3.645 |
| C-C | NCO[C]=O + [CH2]S | 3.647 |
| C-O | [CH2]N + [O]C(=O)CS | 3.794 |
| S-H | NCOC(=O)C[S] + [H] (hydrogen atom) | 3.805 |
| C-N | [NH2] (amino radical) + [CH2]OC(=O)CS | 3.942 |
| C-H | N[CH]OC(=O)CS + [H] (hydrogen atom) | 4.199 |
| C-O | NC[O] + O=[C]CS | 4.272 |
| N-H | [NH]COC(=O)CS + [H] (hydrogen atom) | 4.512 |

NCOC(=O)C[N+](=O)[O-]:

| bond | radicals formed | enthalpy of homolysis (eV) |
| --- | --- | --- |
| C-N | [CH2]C(=O)OCN + O=[N+][O-] | 2.280 |
| C-C | NCO[C]=O + [CH2][N+](=O)[O-] | 3.793 |
| C-O | [CH2]N + [O]C(=O)C[N+](=O)[O-] | 3.969 |
| C-N | [NH2] (amino radical) + [CH2]OC(=O)C[N+](=O)[O-] | 4.001 |
| C-H | N[CH]OC(=O)C[N+](=O)[O-] + [H] (hydrogen atom) | 4.239 |
| C-H | NCOC(=O)[CH][N+](=O)[O-] + [H] (hydrogen atom) | 4.326 |
| C-O | NC[O] + O=[C]C[N+](=O)[O-] | 4.348 |
| N-H | [NH]COC(=O)C[N+](=O)[O-] + [H] (hydrogen atom) | 4.535 |